# Conformers, computed (gas phase, atoms numbered as in the SMILES, hydrogens last, from a machine-learned potential, ±0.1 kcal/mol)

## Cc1cncc(Cl)c1/N=N/[C@H]1[C@H]2NCC[C@@H]2CNC[C@@H]1O

conformer: shape, ΔE (kcal/mol)
- 1: C6-C8-N9-N10 -118°; N9-N10-C11-C12 -123°; C19-C20-O21-H41 -37°; hydrogen bond O21-H···N18 2.11 Å, 0.00
- 2: C6-C8-N9-N10 64°; N9-N10-C11-C12 124°; C19-C20-O21-H41 -36°; hydrogen bond O21-H···N18 2.07 Å, 0.16
- 3: C6-C8-N9-N10 -110°; N9-N10-C11-C12 149°; C19-C20-O21-H41 -175°, 0.98
- 4: C6-C8-N9-N10 -111°; N9-N10-C11-C12 141°; C19-C20-O21-H41 -179°, 1.63
- 5: C6-C8-N9-N10 -70°; N9-N10-C11-C12 119°; C19-C20-O21-H41 -57°, 3.90

## Cc1cncc(Cl)c1/N=N/[C@H]1[C@@H]2NCC[C@H]2CNC[C@@H]1O

- 1: C6-C8-N9-N10 -79°; N9-N10-C11-C12 116°; C19-C20-O21-H41 175°, 0.00
- 2: C6-C8-N9-N10 -106°; N9-N10-C11-C12 133°; C19-C20-O21-H41 176°, 0.61
- 3: C6-C8-N9-N10 -74°; N9-N10-C11-C12 114°; C19-C20-O21-H41 -177°, 1.43
- 4: C6-C8-N9-N10 115°; N9-N10-C11-C12 133°; C19-C20-O21-H41 -158°, 2.57